## Computed conformers (gas phase, atoms numbered as in the SMILES, hydrogens last, ±0.4 kJ/mol)

### O=S(=O)(N[C@H]1CC[C@H](CCO)[C@H]2CCNNC[C@H]21)c1ccccc1

conformer: shape | energy above the lowest (kJ/mol)
1: O1-S2-N4-C5 -44°; S2-N4-C5-C6 100°; C7-C8-C9-C10 -71°; C8-C9-C10-O11 180°; C9-C10-O11-H36 -59° | 0.0
2: O1-S2-N4-C5 52°; S2-N4-C5-C6 146°; C7-C8-C9-C10 -64°; C8-C9-C10-O11 -175°; C9-C10-O11-H36 -178°; N4 on C5 equatorial; C9 on C8 equatorial; C13 on C12 equatorial; C17 on C18 axial | 5.6
3: O1-S2-N4-C5 -172°; S2-N4-C5-C6 152°; C7-C8-C9-C10 -49°; C8-C9-C10-O11 -59°; C9-C10-O11-H36 -69°; N4 on C5 equatorial; C9 on C8 equatorial; C13 on C12 equatorial; C17 on C18 axial | 10.0
4: O1-S2-N4-C5 -162°; S2-N4-C5-C6 91°; C7-C8-C9-C10 73°; C8-C9-C10-O11 178°; C9-C10-O11-H36 177° | 11.0
5: O1-S2-N4-C5 -164°; S2-N4-C5-C6 89°; C7-C8-C9-C10 -68°; C8-C9-C10-O11 69°; C9-C10-O11-H36 57°; N4 on C5 equatorial; C9 on C8 equatorial; C13 on C12 equatorial; C17 on C18 axial | 13.0

### O=S(=O)(N[C@H]1CC[C@H](CCO)[C@@H]2CCNNC[C@@H]21)c1ccccc1

1: O1-S2-N4-C5 53°; S2-N4-C5-C6 100°; C7-C8-C9-C10 76°; C8-C9-C10-O11 61°; C9-C10-O11-H36 64°; N4 on C5 equatorial; C9 on C8 equatorial; C13 on C12 axial; C17 on C18 equatorial | 0.0
2: O1-S2-N4-C5 55°; S2-N4-C5-C6 102°; C7-C8-C9-C10 89°; C8-C9-C10-O11 -62°; C9-C10-O11-H36 179°; N4 on C5 equatorial; C9 on C8 equatorial; C13 on C12 axial; C17 on C18 equatorial | 1.9
3: O1-S2-N4-C5 54°; S2-N4-C5-C6 101°; C7-C8-C9-C10 75°; C8-C9-C10-O11 -175°; C9-C10-O11-H36 -60° | 11.3
4: O1-S2-N4-C5 17°; S2-N4-C5-C6 -65°; C7-C8-C9-C10 178°; C8-C9-C10-O11 80°; C9-C10-O11-H36 68°; N4 on C5 equatorial; C9 on C8 equatorial; C13 on C12 axial; C17 on C18 equatorial | 13.6
5: O1-S2-N4-C5 -57°; S2-N4-C5-C6 84°; C7-C8-C9-C10 60°; C8-C9-C10-O11 -81°; C9-C10-O11-H36 -72°; N4 on C5 axial; C9 on C8 axial; C13 on C12 equatorial; C17 on C18 axial | 21.9

### Fc1cnnc(CSc2ccccc2)c1

1: N5-C6-C7-S8 135°; C6-C7-S8-C9 -61°; C7-S8-C9-C10 165° | 0.0
2: N5-C6-C7-S8 -115°; C6-C7-S8-C9 54°; C7-S8-C9-C10 -112° | 2.4
3: N5-C6-C7-S8 92°; C6-C7-S8-C9 65°; C7-S8-C9-C10 -105° | 2.4
4: N5-C6-C7-S8 -130°; C6-C7-S8-C9 78°; C7-S8-C9-C10 124° | 7.1

### CC[C@H](OC(C)=O)c1cccs1

1: C1-C2-C3-O4 -176°; C2-C3-O4-C5 156°; C3-O4-C5-C6 175°; C2-C3-C8-C9 -134° | 0.0
2: C1-C2-C3-O4 -63°; C2-C3-O4-C5 154°; C3-O4-C5-C6 176°; C2-C3-C8-C9 -139° | 0.6
3: C1-C2-C3-O4 -177°; C2-C3-O4-C5 85°; C3-O4-C5-C6 -180°; C2-C3-C8-C9 -116° | 1.8
4: C1-C2-C3-O4 -178°; C2-C3-O4-C5 84°; C3-O4-C5-C6 -179°; C2-C3-C8-C9 56° | 5.3
5: C1-C2-C3-O4 -63°; C2-C3-O4-C5 158°; C3-O4-C5-C6 176°; C2-C3-C8-C9 71° | 5.5

### O=C(Nc1ccccc1)[C@]12CC[C@H]3NCCC[C@H]3C[C@H]1CCCO2

1: O1-C2-N3-C4 0°; C2-N3-C4-C5 0°; O1-C2-C10-C11 91°; hydrogen bond N3-H···O24 2.11 Å | 0.0
2: O1-C2-N3-C4 1°; C2-N3-C4-C5 2°; O1-C2-C10-C11 93° | 7.4
3: O1-C2-N3-C4 1°; C2-N3-C4-C5 -6°; O1-C2-C10-C11 95°; hydrogen bond N3-H···O24 2.09 Å | 18.1
4: O1-C2-N3-C4 2°; C2-N3-C4-C5 175°; O1-C2-C10-C11 85°; hydrogen bond N3-H···O24 2.07 Å | 20.3
5: O1-C2-N3-C4 0°; C2-N3-C4-C5 -179°; O1-C2-C10-C11 90°; hydrogen bond N3-H···O24 2.10 Å | 22.4

### O=C(Nc1ccccc1)[C@]12CC[C@H]3NCCC[C@@H]3C[C@H]1CCCO2

1: O1-C2-N3-C4 -1°; C2-N3-C4-C5 179°; O1-C2-C10-C11 91°; hydrogen bond N3-H···O24 2.10 Å | 0.0
2: O1-C2-N3-C4 1°; C2-N3-C4-C5 178°; O1-C2-C10-C11 93°; C2 on C10 axial; C11 on C10 equatorial; C19 on C20 axial; C12 on C13 equatorial; C19 on C18 equatorial; hydrogen bond N3-H···O24 2.13 Å | 1.3
3: O1-C2-N3-C4 1°; C2-N3-C4-C5 -2°; O1-C2-C10-C11 95°; hydrogen bond N3-H···O24 2.08 Å | 4.4
4: O1-C2-N3-C4 -2°; C2-N3-C4-C5 178°; O1-C2-C10-C11 80°; hydrogen bond N3-H···O24 1.97 Å | 16.0